**Bonds broken and formed (computed, gas phase, 298.15 K, bond dissociation enthalpies in kcal/mol, ±0.5 kcal/mol)**

BCc1ccc(N)cc1 + chlorine (ClCl) → Nc1ccc(Cl)cc1 + BCCl; broken C-C in BCc1ccc(N)cc1 96.2, Cl-Cl in chlorine (ClCl) 57.8; formed C-Cl in Nc1ccc(Cl)cc1 97.6, C-Cl in BCCl 75.9; ΔH 154.0 - 173.5 = -19.5 kcal/mol

CP(C)C(=C=O)CCN + chloromethane (CCl) → CCC(=C=O)P(C)C + NCCl; broken C-C in CP(C)C(=C=O)CCN 72.6, C-Cl in chloromethane (CCl) 83.6; formed C-C in CCC(=C=O)P(C)C 79.0, C-Cl in NCCl 81.9; ΔH 156.2 - 160.9 = -4.7 kcal/mol